**Computed reaction energies (gas phase, 298.15 K, ±0.6 kcal/mol)**

reaction	reaction enthalpy (kcal/mol)	ΔG (kcal/mol)	log10 K
CSCP(=O)(O)O + ClCl = O=P(O)(O)CSCCl + Cl	-27.5	-26.9	19.8
COC(=O)CC(C)CC(=O)O + ClCl = COC(=O)CC(C)C(Cl)C(=O)O + Cl	-25.8	-24.7	18.1
Nc1cc(Cl)ccn1 + O[N+](=O)[O-] = Nc1cc(Cl)c([N+](=O)[O-])cn1 + O	-23.3	-22.0	16.2
CCC(Cl)c1ccccc1 + ClCl = CCC(Cl)c1ccccc1Cl + Cl	-29.0	-28.2	20.7
Nc1ccn[nH]1 + O[N+](=O)[O-] = Nc1[nH]ncc1[N+](=O)[O-] + O	-33.5	-31.4	23.0
CN(C)CN=C=N + ClCl = CN(CCl)CN=C=N + Cl	-32.3	-31.7	23.2